Calculated bond lengths and angles (gas phase, atoms numbered as in the SMILES, hydrogens last)

**CC(C)[C@H]1CO[C@@H](CN)C1**

bond	length (Å)
C1-C2	1.524
C2-C3	1.525
C2-C4	1.524
C4-C5	1.526
C5-O6	1.426
O6-C7	1.434
C7-C8	1.515
C8-N9	1.459
C7-C10	1.519
C10-C4	1.527

angle	value (degrees)
C1-C2-C3	110.4
C1-C2-C4	111.1
C3-C2-C4	111.1
C2-C4-C5	114.0
C2-C4-C10	115.3
C5-C4-C10	100.8
C4-C5-O6	106.9
C5-O6-C7	109.9
O6-C7-C8	108.2
O6-C7-C10	105.7
C8-C7-C10	115.6
C7-C8-N9	110.2
C7-C10-C4	102.6

**CC(C)[C@H]1CO[C@H](CO)C1**

bond	length (Å)
C1-C2	1.525
C2-C3	1.524
C2-C4	1.524
C4-C5	1.523
C5-O6	1.419
O6-C7	1.433
C7-C8	1.512
C8-O9	1.414
C7-C10	1.539
C10-C4	1.534

angle	value (degrees)
C1-C2-C3	110.3
C1-C2-C4	111.1
C3-C2-C4	111.0
C2-C4-C5	114.7
C2-C4-C10	114.7
C5-C4-C10	101.2
C4-C5-O6	105.1
C5-O6-C7	107.6
O6-C7-C8	106.5
O6-C7-C10	106.4
C8-C7-C10	114.6
C7-C8-O9	111.2
C7-C10-C4	104.7

**CC(C)[C@H]1CO[C@H](Cc2ccccc2)C1**

bond	length (Å)
C1-C2	1.525
C2-C3	1.524
C2-C4	1.523
C4-C5	1.523
C5-O6	1.420
O6-C7	1.431
C7-C8	1.530
C8-C9	1.502
C9:C10	1.395
C10:C11	1.392
C11:C12	1.390
C12:C13	1.392
C13:C14	1.390
C7-C15	1.533
C15-C4	1.530
C14:C9	1.397

angle	value (degrees)
C1-C2-C3	110.3
C1-C2-C4	111.1
C3-C2-C4	111.1
C2-C4-C5	114.3
C2-C4-C15	114.6
C5-C4-C15	100.7
C4-C5-O6	106.2
C5-O6-C7	109.8
O6-C7-C8	108.6
O6-C7-C15	106.3
C8-C7-C15	114.8
C7-C8-C9	113.3
C8-C9-C10	120.9
C8-C9-C14	120.5